## Vibrations, calculated (isolated molecules, harmonic)

### CC/C=C/COS(C)(=O)=O, C6H12O3S

Vibrational wavenumbers, cm⁻¹: 31, 38, 58, 119, 135, 186, 210, 241, 257, 314, 321, 406, 431, 466, 511, 522, 582, 734, 792, 815, 842, 905, 965, 982, 988, 994, 1008, 1037, 1098, 1120, 1186, 1207, 1265, 1289, 1326, 1334, 1365, 1371, 1396, 1406, 1416, 1466, 1467, 1492, 1501, 1506, 1515, 1727, 3034, 3040, 3074, 3080, 3083, 3117, 3126, 3135, 3142, 3164, 3178, 3191
Zero-point energy: 4.941 eV
Entropy at 298.15 K (vibrations below 60 cm^-1 counted as 60): 450.4 J/(mol K)
Rotational constants (GHz): 2.129, 0.675, 0.588

### CCC/C=C/CBr, C6H11Br

Vibrational wavenumbers, cm⁻¹: 33, 65, 114, 146, 211, 249, 302, 347, 436, 498, 618, 774, 824, 860, 900, 902, 984, 1003, 1065, 1102, 1105, 1131, 1202, 1234, 1252, 1291, 1330, 1334, 1380, 1382, 1422, 1486, 1488, 1497, 1507, 1513, 1718, 3026, 3030, 3037, 3070, 3077, 3102, 3110, 3120, 3123, 3155, 3174
Zero-point energy: 4.261 eV
Entropy at 298.15 K (vibrations below 60 cm^-1 counted as 60): 400.5 J/(mol K)
Rotational constants (GHz): 3.526, 0.621, 0.548